# Calculated reaction enthalpies from bond strengths (gas phase, 298.15 K, bond dissociation enthalpies in kJ/mol, machine-learned potential, ±2 kJ/mol)

NCC(O)CC(F)(F)F + Br (hydrogen bromide) -> FC(F)(F)CBr + NCCO (ethanolamine)
Broken: C-C in NCC(O)CC(F)(F)F 368.0, Br-H in Br (hydrogen bromide) 364.7
Formed: C-Br in FC(F)(F)CBr 288.2, C-H in NCCO (ethanolamine) 392.3
ΔH = 732.7 - 680.5 = 52.2 kJ/mol